# Effects of one substituent, computed (gas phase, 298.15 K, machine-learned potential, ±0.5 kcal/mol)

## Addition of hydrogen cyanide to the carbonyl group with C#N

{"substituent": "chloro", "molecule": "O=C(CCl)CC(F)(F)F", "product": "N#CC(O)(CCl)CC(F)(F)F", "reaction_enthalpy_kcal_per_mol": -11.5}
{"substituent": "ethyl", "molecule": "CCCC(=O)CC(F)(F)F", "product": "CCCC(O)(C#N)CC(F)(F)F", "reaction_enthalpy_kcal_per_mol": -10.1}
{"substituent": "hydroxymethyl", "molecule": "O=C(CCO)CC(F)(F)F", "product": "N#CC(O)(CCO)CC(F)(F)F", "reaction_enthalpy_kcal_per_mol": -9.9}
{"substituent": "bromo", "molecule": "O=C(CBr)CC(F)(F)F", "product": "N#CC(O)(CBr)CC(F)(F)F", "reaction_enthalpy_kcal_per_mol": -11.1}
{"substituent": "isopropyl", "molecule": "CC(C)CC(=O)CC(F)(F)F", "product": "CC(C)CC(O)(C#N)CC(F)(F)F", "reaction_enthalpy_kcal_per_mol": -8.3}
{"substituent": "carboxy", "molecule": "O=C(O)CC(=O)CC(F)(F)F", "product": "N#CC(O)(CC(=O)O)CC(F)(F)F", "reaction_enthalpy_kcal_per_mol": -11.7}
{"substituent": "methoxycarbonyl", "molecule": "COC(=O)CC(=O)CC(F)(F)F", "product": "COC(=O)CC(O)(C#N)CC(F)(F)F", "reaction_enthalpy_kcal_per_mol": -12.0}
{"substituent": "2-furyl", "molecule": "O=C(Cc1ccco1)CC(F)(F)F", "product": "N#CC(O)(Cc1ccco1)CC(F)(F)F", "reaction_enthalpy_kcal_per_mol": -10.9}
{"substituent": "fluoro", "molecule": "O=C(CF)CC(F)(F)F", "product": "N#CC(O)(CF)CC(F)(F)F", "reaction_enthalpy_kcal_per_mol": -11.1}
{"substituent": "vinyl", "molecule": "C=CCC(=O)CC(F)(F)F", "product": "C=CCC(O)(C#N)CC(F)(F)F", "reaction_enthalpy_kcal_per_mol": -11.6}
{"substituent": "aminomethyl", "molecule": "NCCC(=O)CC(F)(F)F", "product": "N#CC(O)(CCN)CC(F)(F)F", "reaction_enthalpy_kcal_per_mol": -13.1}
{"substituent": "acetoxy", "molecule": "CC(=O)OCC(=O)CC(F)(F)F", "product": "CC(=O)OCC(O)(C#N)CC(F)(F)F", "reaction_enthalpy_kcal_per_mol": -11.0}
{"substituent": "methyl", "molecule": "CCC(=O)CC(F)(F)F", "product": "CCC(O)(C#N)CC(F)(F)F", "reaction_enthalpy_kcal_per_mol": -10.0}
{"substituent": "cyano", "molecule": "N#CCC(=O)CC(F)(F)F", "product": "N#CCC(O)(C#N)CC(F)(F)F", "reaction_enthalpy_kcal_per_mol": -9.9}
{"substituent": "H", "molecule": "CC(=O)CC(F)(F)F", "product": "CC(O)(C#N)CC(F)(F)F", "reaction_enthalpy_kcal_per_mol": -9.8}
{"substituent": "carbamoyl", "molecule": "NC(=O)CC(=O)CC(F)(F)F", "product": "N#CC(O)(CC(N)=O)CC(F)(F)F", "reaction_enthalpy_kcal_per_mol": -13.1}
{"substituent": "ethynyl", "molecule": "C#CCC(=O)CC(F)(F)F", "product": "C#CCC(O)(C#N)CC(F)(F)F", "reaction_enthalpy_kcal_per_mol": -11.0}
{"substituent": "methylthio", "molecule": "CSCC(=O)CC(F)(F)F", "product": "CSCC(O)(C#N)CC(F)(F)F", "reaction_enthalpy_kcal_per_mol": -10.7}
{"substituent": "nitro", "molecule": "O=C(C[N+](=O)[O-])CC(F)(F)F", "product": "N#CC(O)(C[N+](=O)[O-])CC(F)(F)F", "reaction_enthalpy_kcal_per_mol": -11.3}
{"substituent": "methoxy", "molecule": "COCC(=O)CC(F)(F)F", "product": "COCC(O)(C#N)CC(F)(F)F", "reaction_enthalpy_kcal_per_mol": -12.3}
{"substituent": "phenyl", "molecule": "O=C(Cc1ccccc1)CC(F)(F)F", "product": "N#CC(O)(Cc1ccccc1)CC(F)(F)F", "reaction_enthalpy_kcal_per_mol": -11.0}
{"substituent": "hydroxy", "molecule": "O=C(CO)CC(F)(F)F", "product": "N#CC(O)(CO)CC(F)(F)F", "reaction_enthalpy_kcal_per_mol": -10.7}
{"substituent": "mercapto", "molecule": "O=C(CS)CC(F)(F)F", "product": "N#CC(O)(CS)CC(F)(F)F", "reaction_enthalpy_kcal_per_mol": -10.8}
{"substituent": "benzyl", "molecule": "O=C(CCc1ccccc1)CC(F)(F)F", "product": "N#CC(O)(CCc1ccccc1)CC(F)(F)F", "reaction_enthalpy_kcal_per_mol": -10.5}
{"substituent": "trifluoromethyl", "molecule": "O=C(CC(F)(F)F)CC(F)(F)F", "product": "N#CC(O)(CC(F)(F)F)CC(F)(F)F", "reaction_enthalpy_kcal_per_mol": -8.8}
{"substituent": "tert-butyl", "molecule": "CC(C)(C)CC(=O)CC(F)(F)F", "product": "CC(C)(C)CC(O)(C#N)CC(F)(F)F", "reaction_enthalpy_kcal_per_mol": -7.5}
{"substituent": "amino", "molecule": "NCC(=O)CC(F)(F)F", "product": "N#CC(O)(CN)CC(F)(F)F", "reaction_enthalpy_kcal_per_mol": -13.3}
{"substituent": "dimethylamino", "molecule": "CN(C)CC(=O)CC(F)(F)F", "product": "CN(C)CC(O)(C#N)CC(F)(F)F", "reaction_enthalpy_kcal_per_mol": -12.3}
{"substituent": "cyclopropyl", "molecule": "O=C(CC1CC1)CC(F)(F)F", "product": "N#CC(O)(CC1CC1)CC(F)(F)F", "reaction_enthalpy_kcal_per_mol": -11.3}
{"substituent": "methylsulfonyl", "molecule": "CS(=O)(=O)CC(=O)CC(F)(F)F", "product": "CS(=O)(=O)CC(O)(C#N)CC(F)(F)F", "reaction_enthalpy_kcal_per_mol": -11.0}
{"substituent": "acetamido", "molecule": "CC(=O)NCC(=O)CC(F)(F)F", "product": "CC(=O)NCC(O)(C#N)CC(F)(F)F", "reaction_enthalpy_kcal_per_mol": -13.1}

## Bond dissociation enthalpy

{"substituent": "cyclopropyl", "molecule": "CSc1ccc(C2CC2)o1", "product": "CSc1c[c]c(C2CC2)o1 + [H]", "bond_dissociation_enthalpy_kcal_per_mol": 119.7}
{"substituent": "bromo", "molecule": "CSc1ccc(Br)o1", "product": "CSc1c[c]c(Br)o1 + [H]", "bond_dissociation_enthalpy_kcal_per_mol": 119.4}
{"substituent": "4-aminophenyl", "molecule": "CSc1ccc(-c2ccc(N)cc2)o1", "product": "CSc1c[c]c(-c2ccc(N)cc2)o1 + [H]", "bond_dissociation_enthalpy_kcal_per_mol": 119.2}
{"substituent": "hydroxymethyl", "molecule": "CSc1ccc(CO)o1", "product": "CSc1c[c]c(CO)o1 + [H]", "bond_dissociation_enthalpy_kcal_per_mol": 119.7}
{"substituent": "hydroxy", "molecule": "CSc1ccc(O)o1", "product": "CSc1c[c]c(O)o1 + [H]", "bond_dissociation_enthalpy_kcal_per_mol": 120.5}
{"substituent": "acetyl", "molecule": "CSc1ccc(C(C)=O)o1", "product": "CSc1c[c]c(C(C)=O)o1 + [H]", "bond_dissociation_enthalpy_kcal_per_mol": 120.1}
{"substituent": "mercapto", "molecule": "CSc1ccc(S)o1", "product": "CSc1c[c]c(S)o1 + [H]", "bond_dissociation_enthalpy_kcal_per_mol": 120.0}
{"substituent": "fluoro", "molecule": "CSc1ccc(F)o1", "product": "CSc1c[c]c(F)o1 + [H]", "bond_dissociation_enthalpy_kcal_per_mol": 121.7}
{"substituent": "amino", "molecule": "CSc1ccc(N)o1", "product": "CSc1c[c]c(N)o1 + [H]", "bond_dissociation_enthalpy_kcal_per_mol": 120.3}
{"substituent": "phenyl", "molecule": "CSc1ccc(-c2ccccc2)o1", "product": "CSc1c[c]c(-c2ccccc2)o1 + [H]", "bond_dissociation_enthalpy_kcal_per_mol": 119.3}
{"substituent": "carbamoyl", "molecule": "CSc1ccc(C(N)=O)o1", "product": "CSc1c[c]c(C(N)=O)o1 + [H]", "bond_dissociation_enthalpy_kcal_per_mol": 121.0}
{"substituent": "formyl", "molecule": "CSc1ccc(C=O)o1", "product": "CSc1c[c]c(C=O)o1 + [H]", "bond_dissociation_enthalpy_kcal_per_mol": 119.9}
{"substituent": "acetoxy", "molecule": "CSc1ccc(OC(C)=O)o1", "product": "CSc1c[c]c(OC(C)=O)o1 + [H]", "bond_dissociation_enthalpy_kcal_per_mol": 120.8}
{"substituent": "trimethylsilyl", "molecule": "CSc1ccc([Si](C)(C)C)o1", "product": "CSc1c[c]c([Si](C)(C)C)o1 + [H]", "bond_dissociation_enthalpy_kcal_per_mol": 118.7}
{"substituent": "acetamido", "molecule": "CSc1ccc(NC(C)=O)o1", "product": "CSc1c[c]c(NC(C)=O)o1 + [H]", "bond_dissociation_enthalpy_kcal_per_mol": 121.4}
{"substituent": "benzyl", "molecule": "CSc1ccc(Cc2ccccc2)o1", "product": "CSc1c[c]c(Cc2ccccc2)o1 + [H]", "bond_dissociation_enthalpy_kcal_per_mol": 119.8}
{"substituent": "oxiranyl", "molecule": "CSc1ccc(C2CO2)o1", "product": "CSc1c[c]c(C2CO2)o1 + [H]", "bond_dissociation_enthalpy_kcal_per_mol": 120.6}
{"substituent": "H", "molecule": "2-methylthiofuran (CSc1ccco1)", "product": "CSc1c[c]co1 + [H]", "bond_dissociation_enthalpy_kcal_per_mol": 119.6}
{"substituent": "methyl", "molecule": "CSc1ccc(C)o1", "product": "CSc1c[c]c(C)o1 + [H]", "bond_dissociation_enthalpy_kcal_per_mol": 118.2}
{"substituent": "vinyl", "molecule": "C=Cc1ccc(SC)o1", "product": "C=Cc1[c]cc(SC)o1 + [H]", "bond_dissociation_enthalpy_kcal_per_mol": 119.7}
{"substituent": "methoxycarbonyl", "molecule": "COC(=O)c1ccc(SC)o1", "product": "COC(=O)c1[c]cc(SC)o1 + [H]", "bond_dissociation_enthalpy_kcal_per_mol": 120.4}

## Deprotonation enthalpy

{"substituent": "carboxy", "molecule": "C#CCNC(=O)NCC(=O)O", "product": "C#CCNC(=O)[N-]CC(=O)O", "deprotonation_enthalpy_kcal_per_mol": 337.2}
{"substituent": "phenyl", "molecule": "C#CCNC(=O)NCc1ccccc1", "product": "C#CCNC(=O)[N-]Cc1ccccc1", "deprotonation_enthalpy_kcal_per_mol": 352.5}
{"substituent": "hydroxymethyl", "molecule": "C#CCNC(=O)NCCO", "product": "C#CCNC(=O)[N-]CCO", "deprotonation_enthalpy_kcal_per_mol": 347.4}
{"substituent": "hydroxy", "molecule": "C#CCNC(=O)NCO", "product": "C#CCNC(=O)[N-]CO", "deprotonation_enthalpy_kcal_per_mol": 351.5}
{"substituent": "vinyl", "molecule": "C#CCNC(=O)NCC=C", "product": "C#CCNC(=O)[N-]CC=C", "deprotonation_enthalpy_kcal_per_mol": 354.3}
{"substituent": "methoxycarbonyl", "molecule": "C#CCNC(=O)NCC(=O)OC", "product": "C#CCNC(=O)[N-]CC(=O)OC", "deprotonation_enthalpy_kcal_per_mol": 352.6}
{"substituent": "tert-butyl", "molecule": "C#CCNC(=O)NCC(C)(C)C", "product": "C#CCNC(=O)[N-]CC(C)(C)C", "deprotonation_enthalpy_kcal_per_mol": 355.0}
{"substituent": "methyl", "molecule": "C#CCNC(=O)NCC", "product": "C#CCNC(=O)[N-]CC", "deprotonation_enthalpy_kcal_per_mol": 357.0}
{"substituent": "acetoxy", "molecule": "C#CCNC(=O)NCOC(C)=O", "product": "C#CCNC(=O)[N-]COC(C)=O", "deprotonation_enthalpy_kcal_per_mol": 350.5}
{"substituent": "acetamido", "molecule": "C#CCNC(=O)NCNC(C)=O", "product": "C#CCNC(=O)[N-]CNC(C)=O", "deprotonation_enthalpy_kcal_per_mol": 349.0}
{"substituent": "cyclopropyl", "molecule": "C#CCNC(=O)NCC1CC1", "product": "C#CCNC(=O)[N-]CC1CC1", "deprotonation_enthalpy_kcal_per_mol": 355.1}
{"substituent": "formyl", "molecule": "C#CCNC(=O)NCC=O", "product": "C#CCNC(=O)[N-]CC=O", "deprotonation_enthalpy_kcal_per_mol": 348.4}
{"substituent": "acetyl", "molecule": "C#CCNC(=O)NCC(C)=O", "product": "C#CCNC(=O)[N-]CC(C)=O", "deprotonation_enthalpy_kcal_per_mol": 348.8}
{"substituent": "isopropyl", "molecule": "C#CCNC(=O)NCC(C)C", "product": "C#CCNC(=O)[N-]CC(C)C", "deprotonation_enthalpy_kcal_per_mol": 355.7}
{"substituent": "ethyl", "molecule": "C#CCNC(=O)NCCC", "product": "C#CCNC(=O)[N-]CCC", "deprotonation_enthalpy_kcal_per_mol": 356.2}
{"substituent": "mercapto", "molecule": "C#CCNC(=O)NCS", "product": "C#CCNC(=O)[N-]CS", "deprotonation_enthalpy_kcal_per_mol": 348.8}
{"substituent": "methoxy", "molecule": "C#CCNC(=O)NCOC", "product": "C#CCNC(=O)[N-]COC", "deprotonation_enthalpy_kcal_per_mol": 353.6}
{"substituent": "benzyl", "molecule": "C#CCNC(=O)NCCc1ccccc1", "product": "C#CCNC(=O)[N-]CCc1ccccc1", "deprotonation_enthalpy_kcal_per_mol": 354.1}
{"substituent": "dimethylamino", "molecule": "C#CCNC(=O)NCN(C)C", "product": "C#CCNC(=O)[N-]CN(C)C", "deprotonation_enthalpy_kcal_per_mol": 356.6}
{"substituent": "methylthio", "molecule": "C#CCNC(=O)NCSC", "product": "C#CCNC(=O)[N-]CSC", "deprotonation_enthalpy_kcal_per_mol": 350.3}
{"substituent": "trifluoromethyl", "molecule": "C#CCNC(=O)NCC(F)(F)F", "product": "C#CCNC(=O)[N-]CC(F)(F)F", "deprotonation_enthalpy_kcal_per_mol": 345.0}
{"substituent": "nitro", "molecule": "C#CCNC(=O)NC[N+](=O)[O-]", "product": "C#CCNC(=O)[N-]C[N+](=O)[O-]", "deprotonation_enthalpy_kcal_per_mol": 341.2}
{"substituent": "carbamoyl", "molecule": "C#CCNC(=O)NCC(N)=O", "product": "C#CCNC(=O)[N-]CC(N)=O", "deprotonation_enthalpy_kcal_per_mol": 345.1}
{"substituent": "methylsulfonyl", "molecule": "C#CCNC(=O)NCS(C)(=O)=O", "product": "C#CCNC(=O)[N-]CS(C)(=O)=O", "deprotonation_enthalpy_kcal_per_mol": 339.5}
{"substituent": "ethynyl", "molecule": "C#CCNC(=O)NCC#C", "product": "C#CC[N-]C(=O)NCC#C", "deprotonation_enthalpy_kcal_per_mol": 350.9}
{"substituent": "fluoro", "molecule": "C#CCNC(=O)NCF", "product": "C#CCNC(=O)[N-]CF", "deprotonation_enthalpy_kcal_per_mol": 350.8}
{"substituent": "amino", "molecule": "C#CCNC(=O)NCN", "product": "C#CCNC(=O)[N-]CN", "deprotonation_enthalpy_kcal_per_mol": 353.9}
{"substituent": "H", "molecule": "C#CCNC(=O)NC", "product": "C#CCNC(=O)[N-]C", "deprotonation_enthalpy_kcal_per_mol": 357.6}
{"substituent": "aminomethyl", "molecule": "C#CCNC(=O)NCCN", "product": "C#CCNC(=O)[N-]CCN", "deprotonation_enthalpy_kcal_per_mol": 354.1}
{"substituent": "cyano", "molecule": "C#CCNC(=O)NCC#N", "product": "C#CCNC(=O)[N-]CC#N", "deprotonation_enthalpy_kcal_per_mol": 341.3}